Calculated forces (±0.009 eV/Å), one bond to hydrogen stretched or pressed. Atoms in the order of the SMILES, hydrogens last

molecule	bond	relaxed length (Å)	length (Å)	force on H, away from its neighbour (eV/Å)	energy above the relaxed shape (eV)
[SiH3][C@H]1CC[C@@H]1c1ccccc1	C7–H21	1.082	1.299	-4.126	0.545
CC(=O)OCC(=O)C(=O)COC(F)(F)F	C5–H20	1.087	0.957	6.475	0.371
F[C@H](Cl)CCl	C4–H8	1.086	0.954	6.548	0.374